Calculated positions (Å), relaxed molecules. Atoms in the order of the SMILES, hydrogens last

C1: at (0.261, 3.889, 0.567)
C2: at (1.009, 2.799, 0.384)
C3: at (0.566, 1.622, -0.426)
C4: at (0.171, 0.441, 0.472)
O5: at (-0.848, 0.818, 1.359)
O6: at (1.352, 0.096, 1.164)
C7: at (1.188, -0.931, 2.129)
C8: at (-0.343, -0.716, -0.361)
C9: at (-1.700, -1.009, -0.449)
C10: at (-2.149, -2.049, -1.258)
C11: at (-1.219, -2.781, -1.972)
F12: at (-1.645, -3.787, -2.754)
C13: at (0.138, -2.518, -1.905)
C14: at (0.568, -1.477, -1.094)
H15: at (-0.705, 3.991, 0.089)
H16: at (0.603, 4.711, 1.180)
H17: at (1.972, 2.720, 0.872)
H18: at (-0.302, 1.880, -1.034)
H19: at (1.362, 1.286, -1.090)
H20: at (-0.620, 1.694, 1.690)
H21: at (0.479, -0.634, 2.900)
H22: at (0.845, -1.860, 1.668)
H23: at (2.167, -1.089, 2.572)
H24: at (-2.405, -0.426, 0.122)
H25: at (-3.197, -2.293, -1.338)
H26: at (0.829, -3.119, -2.476)
H27: at (1.625, -1.260, -1.013)

Bonds of each atom but hydrogen, with their lengths:
C1: C2 1.335, H15 1.083, H16 1.081
C2: C1 1.335, C3 1.496, H17 1.082
C3: C2 1.496, C4 1.535, H18 1.091, H19 1.090
C4: C3 1.535, O5 1.403, O6 1.412, C8 1.515
O5: C4 1.403, H20 0.964
O6: C4 1.412, C7 1.419
C7: O6 1.419, H21 1.089, H22 1.092, H23 1.086
C8: C4 1.515, C9 1.391, C14 1.395
C9: C8 1.391, C10 1.392, H24 1.078
C10: C9 1.392, C11 1.382, H25 1.079
C11: C10 1.382, F12 1.344, C13 1.384
F12: C11 1.344
C13: C11 1.384, C14 1.388, H26 1.079
C14: C8 1.395, C13 1.388, H27 1.082

Double bond: C1=C2
Aromatic bonds: C8:C9, C8:C14, C9:C10, C10:C11, C11:C13, C13:C14

SMILES: C=CC[C@](O)(OC)c1ccc(F)cc1

C1: at (2.268, -1.108, -1.604)
C2: at (1.036, -0.747, -1.214)
C3: at (0.836, -0.087, 0.068)
C4: at (-0.343, 0.304, 0.574)
C5: at (-0.416, 0.950, 1.910)
C6: at (-1.791, 1.338, 2.384)
O7: at (0.577, 1.152, 2.581)
C8: at (-0.142, -1.055, -2.082)
Cl9: at (-0.831, 0.430, -2.820)
H10: at (3.127, -0.910, -0.978)
H11: at (2.438, -1.603, -2.549)
H12: at (1.720, 0.096, 0.669)
H13: at (-1.267, 0.179, 0.024)
H14: at (-1.732, 1.803, 3.361)
H15: at (-2.249, 2.023, 1.669)
H16: at (-2.426, 0.452, 2.432)
H17: at (0.140, -1.703, -2.905)
H18: at (-0.948, -1.516, -1.518)

Bonds of each atom but hydrogen, with their lengths:
C1: C2 1.342, H10 1.081, H11 1.080
C2: C1 1.342, C3 1.456, C8 1.495
C3: C2 1.456, C4 1.341, H12 1.085
C4: C3 1.341, C5 1.486, H13 1.083
C5: C4 1.486, C6 1.505, O7 1.215
C6: C5 1.505, H14 1.084, H15 1.091, H16 1.091
O7: C5 1.215
C8: C2 1.495, Cl9 1.796, H17 1.085, H18 1.086
Cl9: C8 1.796

Double bonds: C1=C2, C3=C4, C5=O7

C3=C4 E: C2 and C5 on opposite sides

SMILES: C=C(/C=C/C(C)=O)CCl

C1: at (-1.542, 1.071, 2.690)
C2: at (-1.220, 0.795, 1.560)
C3: at (-0.818, 0.458, 0.217)
N4: at (-1.506, 0.736, -0.822)
C5: at (0.497, -0.262, 0.089)
C6: at (0.839, -0.577, -1.363)
C7: at (2.125, -1.266, -1.454)
N8: at (3.145, -1.809, -1.499)
H9: at (-1.835, 1.318, 3.680)
H10: at (-2.362, 1.222, -0.561)
H11: at (1.275, 0.353, 0.543)
H12: at (0.453, -1.178, 0.681)
H13: at (0.882, 0.338, -1.951)
H14: at (0.067, -1.199, -1.810)

Bonds of each atom but hydrogen, with their lengths:
C1: C2 1.207, H9 1.062
C2: C1 1.207, C3 1.442
C3: C2 1.442, N4 1.277, C5 1.505
N4: C3 1.277, H10 1.018
C5: C3 1.505, C6 1.525, H11 1.091, H12 1.092
C6: C5 1.525, C7 1.462, H13 1.088, H14 1.088
C7: C6 1.462, N8 1.156
N8: C7 1.156

Double bond: C3=N4
Triple bonds: C1#C2, C7#N8

SMILES: C#CC(=N)CCC#N

C1: at (-1.409, -0.358, 1.583)
C2: at (-0.657, -0.176, 0.303)
O3: at (-1.032, -0.548, -0.785)
O4: at (0.507, 0.458, 0.508)
C5: at (1.345, 0.667, -0.646)
O6: at (0.702, 1.384, -1.623)
S7: at (2.135, -0.880, -1.187)
H8: at (-0.821, -0.973, 2.261)
H9: at (-1.562, 0.608, 2.058)
H10: at (-2.361, -0.833, 1.377)
H11: at (2.158, 1.279, -0.269)
H12: at (-0.013, 0.828, -1.956)
H13: at (1.007, -1.452, -1.623)

Bonds of each atom but hydrogen, with their lengths:
C1: C2 1.496, H8 1.088, H9 1.087, H10 1.084
C2: C1 1.496, O3 1.209, O4 1.341
O3: C2 1.209
O4: C2 1.341, C5 1.441
C5: O4 1.441, O6 1.372, S7 1.819, H11 1.085
O6: C5 1.372, H12 0.965
S7: C5 1.819, H13 1.338

Double bond: C2=O3

C5 [C@H]: H11, O6, S7 anticlockwise seen from O4

SMILES: CC(=O)O[C@H](O)S